## Isomers of C16H21NO, computed (gas phase, 298.15 K, ±1.2 kJ/mol)

| isomer | relative enthalpy (kJ/mol) |
| --- | --- |
| O=C(c1ccccc1)[C@@H]1CCC[C@H]2CCN[C@@H]2C1 | 6.4 |
| O=C(c1ccccc1)[C@@H]1CCC[C@@H]2CCN[C@H]2C1 | 4.3 |
| O=C(c1ccccc1)[C@@H]1CCC[C@H]2CCN[C@H]2C1 | 4.1 |
| O=C(c1ccccc1)[C@@H]1CCC[C@@H]2CCN[C@@H]2C1 | 0.0 |